# Bonds broken and formed, computed (gas phase, 298.15 K, bond dissociation enthalpies in kcal/mol, ±0.5 kcal/mol)

C=CC1CCNC1 + hydrogen chloride (Cl) -> C=CC1CCN(Cl)C1 + hydrogen ([H][H]); broken N-H in C=CC1CCNC1 91.1, Cl-H in hydrogen chloride (Cl) 103.0; formed N-Cl in C=CC1CCN(Cl)C1 55.2, H-H in hydrogen ([H][H]) 104.1; ΔH 194.1 - 159.3 = 34.8 kcal/mol